Conformers, calculated (gas phase, atoms numbered as in the SMILES, hydrogens last, ±0.4 kJ/mol)

O=C(CBr)/N=C/Oc1ccccc1

conformer: shape | energy above the lowest (kJ/mol)
1: O1-C2-C3-Br4 -118°; O1-C2-N5-C6 43°; N5-C6-O7-C8 1°; C6-O7-C8-C9 -81° | 0.0
2: O1-C2-C3-Br4 117°; O1-C2-N5-C6 -43°; N5-C6-O7-C8 -2°; C6-O7-C8-C9 98° | 0.1
3: O1-C2-C3-Br4 -110°; O1-C2-N5-C6 48°; N5-C6-O7-C8 -167°; C6-O7-C8-C9 -137° | 6.5

O=C(CBr)/N=C\Oc1ccccc1

1: O1-C2-C3-Br4 -128°; O1-C2-N5-C6 83°; N5-C6-O7-C8 163°; C6-O7-C8-C9 -46° | 0.0
2: O1-C2-C3-Br4 130°; O1-C2-N5-C6 -80°; N5-C6-O7-C8 178°; C6-O7-C8-C9 128° | 1.4
3: O1-C2-C3-Br4 131°; O1-C2-N5-C6 -79°; N5-C6-O7-C8 -178°; C6-O7-C8-C9 -90° | 3.0
4: O1-C2-C3-Br4 18°; O1-C2-N5-C6 -69°; N5-C6-O7-C8 -11°; C6-O7-C8-C9 111° | 7.5
5: O1-C2-C3-Br4 86°; O1-C2-N5-C6 72°; N5-C6-O7-C8 10°; C6-O7-C8-C9 -109° | 9.9

O=C(O)[C@H]1[C@H](/N=N/c2ncon2)CC[C@]2(CNO)CCOC[C@@H]12

1: O1-C2-O3-H24 -2°; O1-C2-C4-C5 -27°; C4-C5-N6-N7 -1°; N6-N7-C8-N9 -5°; C14-C15-C16-N17 -59° | 0.0
2: O1-C2-O3-H24 -1°; O1-C2-C4-C5 -33°; C4-C5-N6-N7 135°; N6-N7-C8-N9 4°; C14-C15-C16-N17 -64° | 4.5
3: O1-C2-O3-H24 -7°; O1-C2-C4-C5 -25°; C4-C5-N6-N7 127°; N6-N7-C8-N9 -139°; C14-C15-C16-N17 -177°; hydrogen bond N17-H···O21 2.11 Å | 5.2
4: O1-C2-O3-H24 176°; O1-C2-C4-C5 -125°; C4-C5-N6-N7 -130°; N6-N7-C8-N9 -5°; C14-C15-C16-N17 -66°; hydrogen bond O3-H···N6 1.95 Å | 6.5
5: O1-C2-O3-H24 0°; O1-C2-C4-C5 -141°; C4-C5-N6-N7 -20°; N6-N7-C8-N9 -142°; C14-C15-C16-N17 -176°; hydrogen bond N17-H···O1 2.08 Å | 7.8

N[C@](O)(CC(F)F)C(F)F

1: H11-N1-C2-O3 65°; N1-C2-O3-H13 66°; N1-C2-C4-C5 75°; C2-C4-C5-F6 -66°; N1-C2-C8-F9 -64° | 0.0
2: H11-N1-C2-O3 54°; N1-C2-O3-H13 57°; N1-C2-C4-C5 170°; C2-C4-C5-F6 -176°; N1-C2-C8-F9 60° | 3.8
3: H11-N1-C2-O3 -157°; N1-C2-O3-H13 40°; N1-C2-C4-C5 69°; C2-C4-C5-F6 178°; N1-C2-C8-F9 -56° | 4.3
4: H11-N1-C2-O3 -54°; N1-C2-O3-H13 -171°; N1-C2-C4-C5 -175°; C2-C4-C5-F6 -56°; N1-C2-C8-F9 -174° | 7.5
5: H11-N1-C2-O3 169°; N1-C2-O3-H13 -41°; N1-C2-C4-C5 -72°; C2-C4-C5-F6 178°; N1-C2-C8-F9 54° | 7.8

CS(=O)(=O)CS(=O)(=O)NCN

1: C1-S2-C5-S6 74°; S2-C5-S6-O7 175°; C5-S6-N9-C10 72°; S6-N9-C10-N11 -68°; N9-C10-N11-H20 169°; hydrogen bond N9-H···O3 2.21 Å | 0.0
2: C1-S2-C5-S6 70°; S2-C5-S6-O7 -171°; C5-S6-N9-C10 -86°; S6-N9-C10-N11 120°; N9-C10-N11-H20 151°; hydrogen bond N11-H···O3 2.17 Å | 11.6
3: C1-S2-C5-S6 158°; S2-C5-S6-O7 -175°; C5-S6-N9-C10 -69°; S6-N9-C10-N11 72°; N9-C10-N11-H20 68°; hydrogen bond N9-H···O4 2.25 Å | 19.2
4: C1-S2-C5-S6 76°; S2-C5-S6-O7 -179°; C5-S6-N9-C10 155°; S6-N9-C10-N11 -159°; N9-C10-N11-H20 56°; hydrogen bond N9-H···O4 2.16 Å | 19.4

C1CC[C@H]2CCNCS[C@]23CCS[C@H]3NC1

conformer: shape; energy above the lowest (kJ/mol)
1: differs in other angles; 0.0
2: differs in other angles; 3.0
3: differs in other angles; 13.2
4: differs in other angles; 14.4
5: differs in other angles; 16.4